**Reaction enthalpies from bond strengths, computed (gas phase, 298.15 K, bond dissociation enthalpies in kJ/mol, from a machine-learned potential, ±1.9 kJ/mol)**

OC1CCC1O + hydrogen peroxide (OO) → OC1CCC1(O)O + water (O): ΔH -316.3 kJ/mol
  broken: C-H in OC1CCC1O 401.7, O-O in hydrogen peroxide (OO) 209.5
  formed: C-O in OC1CCC1(O)O 431.1, H-O in water (O) 496.4